**Calculated bond dissociation enthalpy by substituent (gas phase, 298.15 K, machine-learned potential, ±0.6 kcal/mol)**

substituent: molecule; product; bond dissociation enthalpy (kcal/mol)
cyano: N#Cc1cccc(C(=O)OCCO)c1; N#Cc1[c]ccc(C(=O)OCCO)c1 + [H]; 114.8
trifluoromethyl: O=C(OCCO)c1cccc(C(F)(F)F)c1; O=C(OCCO)c1cc[c]c(C(F)(F)F)c1 + [H]; 114.4
bromo: O=C(OCCO)c1cccc(Br)c1; O=C(OCCO)c1cc[c]c(Br)c1 + [H]; 114.2
carboxy: O=C(O)c1cccc(C(=O)OCCO)c1; O=C(O)c1[c]ccc(C(=O)OCCO)c1 + [H]; 114.7
methylthio: CSc1cccc(C(=O)OCCO)c1; CSc1[c]ccc(C(=O)OCCO)c1 + [H]; 113.2
tert-butyl: CC(C)(C)c1cccc(C(=O)OCCO)c1; CC(C)(C)c1[c]ccc(C(=O)OCCO)c1 + [H]; 111.5
fluoro: O=C(OCCO)c1cccc(F)c1; O=C(OCCO)c1cc[c]c(F)c1 + [H]; 115.4
methyl: Cc1cccc(C(=O)OCCO)c1; Cc1[c]ccc(C(=O)OCCO)c1 + [H]; 112.7
ethyl: CCc1cccc(C(=O)OCCO)c1; CCc1[c]ccc(C(=O)OCCO)c1 + [H]; 112.7
isopropyl: CC(C)c1cccc(C(=O)OCCO)c1; CC(C)c1[c]ccc(C(=O)OCCO)c1 + [H]; 112.2
amino: Nc1cccc(C(=O)OCCO)c1; Nc1[c]ccc(C(=O)OCCO)c1 + [H]; 113.3
acetyl: CC(=O)c1cccc(C(=O)OCCO)c1; CC(=O)c1[c]ccc(C(=O)OCCO)c1 + [H]; 112.4
ethynyl: C#Cc1cccc(C(=O)OCCO)c1; C#Cc1[c]ccc(C(=O)OCCO)c1 + [H]; 114.2
methoxy: COc1cccc(C(=O)OCCO)c1; COc1[c]ccc(C(=O)OCCO)c1 + [H]; 113.3
acetoxy: CC(=O)Oc1cccc(C(=O)OCCO)c1; CC(=O)Oc1[c]ccc(C(=O)OCCO)c1 + [H]; 113.8
H: O=C(OCCO)c1ccccc1; O=C(OCCO)c1cc[c]cc1 + [H]; 112.8
mercapto: O=C(OCCO)c1cccc(S)c1; O=C(OCCO)c1cc[c]c(S)c1 + [H]; 112.9
acetamido: CC(=O)Nc1cccc(C(=O)OCCO)c1; CC(=O)Nc1[c]ccc(C(=O)OCCO)c1 + [H]; 113.2
phenyl: O=C(OCCO)c1cccc(-c2ccccc2)c1; O=C(OCCO)c1cc[c]c(-c2ccccc2)c1 + [H]; 112.7
formyl: O=Cc1cccc(C(=O)OCCO)c1; O=Cc1[c]ccc(C(=O)OCCO)c1 + [H]; 113.7
methylsulfonyl: CS(=O)(=O)c1cccc(C(=O)OCCO)c1; CS(=O)(=O)c1[c]ccc(C(=O)OCCO)c1 + [H]; 114.7
methoxycarbonyl: COC(=O)c1cccc(C(=O)OCCO)c1; COC(=O)c1[c]ccc(C(=O)OCCO)c1 + [H]; 113.9
hydroxy: O=C(OCCO)c1cccc(O)c1; O=C(OCCO)c1cc[c]c(O)c1 + [H]; 114.0
dimethylamino: CN(C)c1cccc(C(=O)OCCO)c1; CN(C)c1[c]ccc(C(=O)OCCO)c1 + [H]; 111.4
hydroxymethyl: O=C(OCCO)c1cccc(CO)c1; O=C(OCCO)c1cc[c]c(CO)c1 + [H]; 112.8
carbamoyl: NC(=O)c1cccc(C(=O)OCCO)c1; NC(=O)c1[c]ccc(C(=O)OCCO)c1 + [H]; 111.5
aminomethyl: NCc1cccc(C(=O)OCCO)c1; NCc1[c]ccc(C(=O)OCCO)c1 + [H]; 112.9
nitro: O=C(OCCO)c1cccc([N+](=O)[O-])c1; O=C(OCCO)c1cc[c]c([N+](=O)[O-])c1 + [H]; 115.8
chloro: O=C(OCCO)c1cccc(Cl)c1; O=C(OCCO)c1cc[c]c(Cl)c1 + [H]; 114.7
vinyl: C=Cc1cccc(C(=O)OCCO)c1; C=Cc1[c]ccc(C(=O)OCCO)c1 + [H]; 112.3
cyclopropyl: O=C(OCCO)c1cccc(C2CC2)c1; O=C(OCCO)c1cc[c]c(C2CC2)c1 + [H]; 112.4